## Computed enthalpies of homolysis (gas phase, 298.15 K, ±2 kJ/mol)

### CC#CCCCCC(C)=O

| bond | radicals formed | enthalpy of homolysis (kJ/mol) |
| --- | --- | --- |
| C-C | [CH2]C#CC + [CH2]CCC(C)=O | 328 |
| C-C | [CH2]CCCC#CC + acetyl radical (C[C]=O) | 351 |
| C-C | [CH2]CCC#CC + [CH2]C(C)=O | 353 |
| C-C | CC#CCCCC[C]=O + methyl radical ([CH3]) | 353 |
| C-H | CC#C[CH]CCCC(C)=O + hydrogen atom ([H]) | 370 |
| C-C | [CH2]CC#CC + [CH2]CC(C)=O | 378 |
| C-H | [CH2]C#CCCCCC(C)=O + hydrogen atom ([H]) | 379 |
| C-H | CC#CCCC[CH]C(C)=O + hydrogen atom ([H]) | 382 |
| C-H | [CH2]C(=O)CCCCC#CC + hydrogen atom ([H]) | 405 |
| C-H | CC#CCC[CH]CC(C)=O + hydrogen atom ([H]) | 416 |
| C-H | CC#CC[CH]CCC(C)=O + hydrogen atom ([H]) | 417 |
| C-C | [C]#CC + [CH2]CCCC(C)=O | 521 |
| C-C | methyl radical ([CH3]) + [C]#CCCCCC(C)=O | 522 |

### CCC(C)(C)c1nccn1C(O)C(OC)c1cc(C)c(F)nn1

| bond | radicals formed | enthalpy of homolysis (kJ/mol) |
| --- | --- | --- |
| C-C | CCC(C)(C)c1nccn1[CH]O + CO[CH]c1cc(C)c(F)nn1 | 305 |
| C-C | ethyl radical ([CH2]C) + COC(c1cc(C)c(F)nn1)C(O)n1ccnc1[C](C)C | 305 |
| C-N | CCC(C)(C)C1=NC=C[N]1 + COC([CH]O)c1cc(C)c(F)nn1 | 310 |
| C-C | CC[C](C)c1nccn1C(O)C(OC)c1cc(C)c(F)nn1 + methyl radical ([CH3]) | 313 |
| C-O | CCC(C)(C)c1nccn1C(O)[CH]c1cc(C)c(F)nn1 + methoxy radical (C[O]) | 330 |
| C-O | CCC(C)(C)c1nccn1C(O)C([O])c1cc(C)c(F)nn1 + methyl radical ([CH3]) | 352 |
| C-C | methyl radical ([CH3]) + [CH2]C(C)(C)c1nccn1C(O)C(OC)c1cc(C)c(F)nn1 | 366 |
| C-H | CCC(C)(C)c1nccn1C(O)[C](OC)c1cc(C)c(F)nn1 + hydrogen atom ([H]) | 369 |
| C-H | [CH2]c1cc(C(OC)C(O)n2ccnc2C(C)(C)CC)nnc1F + hydrogen atom ([H]) | 369 |
| C-O | CCC(C)(C)c1nccn1[CH]C(OC)c1cc(C)c(F)nn1 + hydroxyl radical ([OH]) | 388 |
| C-H | CCC(C)(C)c1nccn1[C](O)C(OC)c1cc(C)c(F)nn1 + hydrogen atom ([H]) | 397 |
| C-H | C[CH]C(C)(C)c1nccn1C(O)C(OC)c1cc(C)c(F)nn1 + hydrogen atom ([H]) | 404 |
| C-H | [CH2]OC(c1cc(C)c(F)nn1)C(O)n1ccnc1C(C)(C)CC + hydrogen atom ([H]) | 411 |
| C-C | CCC(C)(C)c1nccn1C(O)[CH]OC + Cc1c[c]nnc1F | 417 |
| C-H | [CH2]C(C)(CC)c1nccn1C(O)C(OC)c1cc(C)c(F)nn1 + hydrogen atom ([H]) | 420 |
| C-H | [CH2]CC(C)(C)c1nccn1C(O)C(OC)c1cc(C)c(F)nn1 + hydrogen atom ([H]) | 423 |
| C-C | CC[C](C)C + COC(c1cc(C)c(F)nn1)C(O)n1[c]ncc1 | 429 |
| O-H | CCC(C)(C)c1nccn1C([O])C(OC)c1cc(C)c(F)nn1 + hydrogen atom ([H]) | 436 |
| C-C | CCC(C)(C)c1nccn1C(O)C(OC)c1c[c]c(F)nn1 + methyl radical ([CH3]) | 445 |
| C-H | CCC(C)(C)c1nccn1C(O)C(OC)c1[c]c(C)c(F)nn1 + hydrogen atom ([H]) | 473 |
| C-H | CCC(C)(C)c1n[c]cn1C(O)C(OC)c1cc(C)c(F)nn1 + hydrogen atom ([H]) | 488 |
| C-H | CCC(C)(C)c1nc[c]n1C(O)C(OC)c1cc(C)c(F)nn1 + hydrogen atom ([H]) | 496 |
| C-F | CCC(C)(C)c1nccn1C(O)C(OC)c1cc(C)[c]nn1 + fluorine atom ([F]) | 525 |

### O=Cc1cnccc1C(=O)O

| bond | radicals formed | enthalpy of homolysis (kJ/mol) |
| --- | --- | --- |
| C-H | O=[C]c1cnccc1C(=O)O + hydrogen atom ([H]) | 359 |
| C-C | formyl radical ([CH]=O) + O=C(O)c1[c]cncc1 | 399 |
| C-C | O=Cc1[c]ccnc1 + O=[C]O | 423 |
| C-H | O=Cc1[c]nccc1C(=O)O + hydrogen atom ([H]) | 449 |
| C-H | O=Cc1cn[c]cc1C(=O)O + hydrogen atom ([H]) | 452 |
| C-O | O=[C]c1ccncc1C=O + hydroxyl radical ([OH]) | 454 |
| O-H | [O]C(=O)c1ccncc1C=O + hydrogen atom ([H]) | 460 |
| C-H | O=Cc1cnc[c]c1C(=O)O + hydrogen atom ([H]) | 479 |

### CC(O)S(C)(=O)=O

| bond | radicals formed | enthalpy of homolysis (kJ/mol) |
| --- | --- | --- |
| C-S | C[CH]O + C[S](=O)=O | 291 |
| C-S | CC(O)[S](=O)=O + methyl radical ([CH3]) | 297 |
| C-C | methyl radical ([CH3]) + CS(=O)(=O)[CH]O | 363 |
| C-H | C[C](O)S(C)(=O)=O + hydrogen atom ([H]) | 386 |
| C-O | C[CH]S(C)(=O)=O + hydroxyl radical ([OH]) | 406 |
| C-H | [CH2]C(O)S(C)(=O)=O + hydrogen atom ([H]) | 425 |
| C-H | [CH2]S(=O)(=O)C(C)O + hydrogen atom ([H]) | 438 |
| O-H | CC([O])S(C)(=O)=O + hydrogen atom ([H]) | 462 |